Effects of one substituent (calculated, isolated molecules)

Length of the C#C bond

substituent: molecule; length of the C#C bond (Å)
carboxy: NC(=O)CC#CCC(=O)O; 1.205
nitro: NC(=O)CC#CC[N+](=O)[O-]; 1.205
methoxycarbonyl: COC(=O)CC#CCC(N)=O; 1.205
formyl: NC(=O)CC#CCC=O; 1.205
acetyl: CC(=O)CC#CCC(N)=O; 1.205
ethynyl: C#CCC#CCC(N)=O; 1.205
acetoxy: CC(=O)OCC#CCC(N)=O; 1.205
acetamido: CC(=O)NCC#CCC(N)=O; 1.206
hydroxymethyl: NC(=O)CC#CCCO; 1.206
aminomethyl: NCCC#CCC(N)=O; 1.206
H: CC#CCC(N)=O; 1.207
mercapto: NC(=O)CC#CCS; 1.207
phenyl: NC(=O)CC#CCc1ccccc1; 1.207
benzyl: NC(=O)CC#CCCc1ccccc1; 1.207
cyclopropyl: NC(=O)CC#CCC1CC1; 1.207
ethyl: CCCC#CCC(N)=O; 1.208
isopropyl: CC(C)CC#CCC(N)=O; 1.208
methyl: CCC#CCC(N)=O; 1.208
tert-butyl: CC(C)(C)CC#CCC(N)=O; 1.208
amino: NCC#CCC(N)=O; 1.208

Length of the C=O bond

substituent: molecule; length of the C=O bond (Å)
fluoro: C#CNC(=O)NF; 1.198
acetoxy: C#CNC(=O)NOC(C)=O; 1.203
dimethylamino: C#CNC(=O)NN(C)C; 1.207
H: C#CNC(N)=O; 1.211
4-methylphenyl: C#CNC(=O)Nc1ccc(C)cc1; 1.212
trimethylsilyl: C#CNC(=O)N[Si](C)(C)C; 1.217

substituent: molecule; length of the C=O bond (Å)
nitro: CN(CC(F)(F)F)C(=O)C[N+](=O)[O-]; 1.215
ethynyl: C#CCC(=O)N(C)CC(F)(F)F; 1.215
bromo: CN(CC(F)(F)F)C(=O)CBr; 1.217
cyclopropyl: CN(CC(F)(F)F)C(=O)CC1CC1; 1.217
formyl: CN(CC(F)(F)F)C(=O)CC=O; 1.218
methyl: CCC(=O)N(C)CC(F)(F)F; 1.218
H: CC(=O)N(C)CC(F)(F)F; 1.218
fluoro: CN(CC(F)(F)F)C(=O)CF; 1.218
isopropyl: CC(C)CC(=O)N(C)CC(F)(F)F; 1.218
acetyl: CC(=O)CC(=O)N(C)CC(F)(F)F; 1.219
4-pyridyl: CN(CC(F)(F)F)C(=O)Cc1ccncc1; 1.219
isopropenyl: C=C(C)CC(=O)N(C)CC(F)(F)F; 1.219
methylthio: CSCC(=O)N(C)CC(F)(F)F; 1.220
acetamido: CC(=O)NCC(=O)N(C)CC(F)(F)F; 1.220
dimethylphosphino: CN(CC(F)(F)F)C(=O)CP(C)C; 1.220
methylsulfonyl: CN(CC(F)(F)F)C(=O)CS(C)(=O)=O; 1.221
benzyl: CN(CC(F)(F)F)C(=O)CCc1ccccc1; 1.221
hydroxy: CN(CC(F)(F)F)C(=O)CO; 1.221
carbamoyl: CN(CC(F)(F)F)C(=O)CC(N)=O; 1.223
hydroxymethyl: CN(CC(F)(F)F)C(=O)CCO; 1.224